A distorted molecule, calculated positions (Å), displacements from the relaxed shape (Å), forces (eV/Å, ±0.009) and work on the way back, half of force times distance (eV). Atoms in the order of the SMILES, hydrogens last

C=CC[C@@H](Cl)CCOC

Positions:
C1 -2.70 0.53 -2.01
C2 -1.27 0.27 -2.29
C3 -0.49 1.22 -1.92
C4 0.42 0.86 -0.57
Cl5 1.90 1.87 -0.36
C6 -0.37 0.47 0.75
C7 0.67 0.00 1.87
O8 1.20 -1.57 1.19
C9 2.04 -2.06 2.16
H10 -3.52 -0.41 -2.42
H11 -3.19 1.34 -1.76
H12 -1.04 -0.53 -2.39
H13 0.15 1.54 -2.57
H14 -0.98 2.38 -1.39
H15 1.03 -0.26 -1.00
H16 -1.08 -0.21 0.40
H17 -0.61 1.40 1.10
H18 0.16 -0.34 2.57
H19 1.41 0.32 1.92
H20 2.44 -2.97 1.76
H21 2.90 -1.47 2.41
H22 1.49 -2.15 3.02

Displacements:
C1 0.06 0.12 0.12
C2 0.17 0.02 -0.11
C3 -0.04 -0.06 -0.19
C4 -0.05 0.11 0.07
Cl5 0.14 -0.11 -0.01
C6 -0.12 0.02 0.09
C7 0.04 0.19 0.16
O8 0.08 -0.16 0.00
C9 0.06 -0.02 0.05
H10 -0.08 -0.05 0.06
H11 0.01 0.02 -0.01
H12 -0.01 0.15 0.18
H13 -0.02 -0.05 0.01
H14 -0.01 0.21 -0.03
H15 0.03 -0.13 -0.01
H16 -0.01 0.02 -0.03
H17 0.07 0.03 0.05
H18 0.11 0.03 -0.05
H19 -0.06 -0.15 -0.04
H20 0.13 0.00 0.11
H21 0.05 -0.05 0.08
H22 0.03 0.12 -0.02

Forces:
C1 3.64 -9.76 -4.76
C2 -17.09 12.24 2.69
C3 3.69 9.24 10.33
C4 1.62 -5.26 -2.61
Cl5 -0.97 0.32 0.12
C6 5.79 0.87 -1.08
C7 -18.03 -10.82 -11.40
O8 -1.51 3.98 0.11
C9 0.94 -0.32 -1.02
H10 2.56 2.85 1.53
H11 -1.82 4.68 1.40
H12 5.00 -17.19 -2.99
H13 4.14 1.96 -3.80
H14 0.65 -3.32 -2.14
H15 -1.97 3.02 1.47
H16 -1.26 -0.95 0.46
H17 -1.98 2.08 0.91
H18 -3.81 -2.54 6.77
H19 20.63 9.88 1.58
H20 0.06 -0.90 0.20
H21 0.65 0.90 -0.12
H22 -0.92 -0.97 2.35

Work:
C1 0.76
C2 1.48
C3 1.33
C4 0.42
Cl5 0.09
C6 0.39
C7 2.30
O8 0.38
C9 -0.01
H10 0.13
H11 -0.03
H12 1.58
H13 0.11
H14 0.32
H15 0.23
H16 0.01
H17 0.02
H18 0.42
H19 1.39
H20 -0.01
H21 0.01
H22 0.10

Sum of the work: 11.41 eV. Energy above the relaxed shape: 11.75 eV